Effects of one substituent (computed, gas phase, 298.15 K, machine-learned potential, ±2 kJ/mol)

Bond dissociation enthalpy

substituent	molecule	product	bond dissociation enthalpy (kJ/mol)
trimethylsilyl	C=CCC(C#N)C[Si](C)(C)C	C=CCC(C#N)[CH][Si](C)(C)C + [H]	414.1
silyl	C=CCC(C#N)C[SiH3]	C=CCC(C#N)[CH][SiH3] + [H]	414.2
bromo	C=CCC(C#N)CBr	C=CCC(C#N)[CH]Br + [H]	418.8
methyl	C=CCC(C#N)CC	C=CCC(C#N)[CH]C + [H]	419.0
carboxymethyl	C=CCC(C#N)CCC(=O)O	C=CCC(C#N)[CH]CC(=O)O + [H]	423.6
H	C=CCC(C)C#N	[CH2]C(C#N)CC=C + [H]	431.6

Deprotonation enthalpy

substituent	molecule	product	deprotonation enthalpy (kJ/mol)
cyano	Cc1ccc(CC(=O)CC#N)cc1	Cc1ccc([CH-]C(=O)CC#N)cc1	1419.2
2-hydroxyethyl	Cc1ccc(CC(=O)CCCO)cc1	Cc1ccc([CH-]C(=O)CCCO)cc1	1430.1
difluoromethyl	Cc1ccc(CC(=O)CC(F)F)cc1	Cc1ccc([CH-]C(=O)CC(F)F)cc1	1430.3
carbamoyl	Cc1ccc(CC(=O)CC(N)=O)cc1	Cc1ccc([CH-]C(=O)CC(N)=O)cc1	1441.1
silyl	Cc1ccc(CC(=O)C[SiH3])cc1	Cc1ccc([CH-]C(=O)C[SiH3])cc1	1449.3
methoxymethyl	COCCC(=O)Cc1ccc(C)cc1	COCCC(=O)[CH-]c1ccc(C)cc1	1456.7
cyclobutyl	Cc1ccc(CC(=O)CC2CCC2)cc1	Cc1ccc([CH-]C(=O)CC2CCC2)cc1	1464.1
H	CC(=O)Cc1ccc(C)cc1	CC(=O)[CH-]c1ccc(C)cc1	1469.6